Conformers (computed, isolated molecules, atoms numbered as in the SMILES, hydrogens last, machine-learned potential, ±0.1 kcal/mol)

**C=C(C)C/C=C\OC**

conformer	shape	relative energy (kcal/mol)
1	C1-C2-C4-C5 114°; C2-C4-C5-C6 105°; C5-C6-O7-C8 167°	0.00
2	C1-C2-C4-C5 -112°; C2-C4-C5-C6 -111°; C5-C6-O7-C8 169°	0.12
3	C1-C2-C4-C5 -8°; C2-C4-C5-C6 116°; C5-C6-O7-C8 -168°	0.44
4	C1-C2-C4-C5 -10°; C2-C4-C5-C6 114°; C5-C6-O7-C8 -165°	0.46

**C=C(C)C/C=C\S(C)(=O)=O**

conformer	shape	relative energy (kcal/mol)
1	C1-C2-C4-C5 10°; C2-C4-C5-C6 -109°; C5-C6-S7-C8 73°	0.00
2	C1-C2-C4-C5 111°; C2-C4-C5-C6 116°; C5-C6-S7-C8 82°	0.00
3	C1-C2-C4-C5 112°; C2-C4-C5-C6 110°; C5-C6-S7-C8 -114°	0.45
4	C1-C2-C4-C5 -118°; C2-C4-C5-C6 91°; C5-C6-S7-C8 -92°	0.56
5	C1-C2-C4-C5 -13°; C2-C4-C5-C6 121°; C5-C6-S7-C8 88°	0.97

**C=C(C)C/C=C\[S@@](C)=O**

conformer	shape	relative energy (kcal/mol)
1	C1-C2-C4-C5 5°; C2-C4-C5-C6 -99°; C5-C6-S7-C8 104°	0.00
2	C1-C2-C4-C5 112°; C2-C4-C5-C6 108°; C5-C6-S7-C8 128°	0.06
3	C1-C2-C4-C5 -13°; C2-C4-C5-C6 121°; C5-C6-S7-C8 115°	0.62
4	C1-C2-C4-C5 -4°; C2-C4-C5-C6 98°; C5-C6-S7-C8 -102°	0.84
5	C1-C2-C4-C5 114°; C2-C4-C5-C6 118°; C5-C6-S7-C8 -174°	1.00

**C=C(C)C/C=C\c1cccs1**

conformer	shape	relative energy (kcal/mol)
1	C1-C2-C4-C5 -7°; C2-C4-C5-C6 97°; C5-C6-C7-C8 -31°	0.00
2	C1-C2-C4-C5 111°; C2-C4-C5-C6 121°; C5-C6-C7-C8 43°	1.09
3	C1-C2-C4-C5 -110°; C2-C4-C5-C6 -117°; C5-C6-C7-C8 36°	1.11
4	C1-C2-C4-C5 -16°; C2-C4-C5-C6 135°; C5-C6-C7-C8 36°	1.43

**C=C/C=C\CBr**

conformer	shape	relative energy (kcal/mol)
1	C1-C2-C3-C4 179°; C3-C4-C5-Br6 108°	0.00
2	C1-C2-C3-C4 -42°; C3-C4-C5-Br6 103°	1.98
3	C1-C2-C3-C4 46°; C3-C4-C5-Br6 123°	2.88

**C=C/C=C/CC(C)(C)C**

conformer	shape	relative energy (kcal/mol)
1	C1-C2-C3-C4 180°; C3-C4-C5-C6 114°; C4-C5-C6-C7 -61°	0.00
2	C1-C2-C3-C4 -34°; C3-C4-C5-C6 113°; C4-C5-C6-C7 179°	3.02
3	C1-C2-C3-C4 36°; C3-C4-C5-C6 2°; C4-C5-C6-C7 -64°	6.88